Bond dissociation enthalpy by substituent, calculated (isolated molecules, 298.15 K, machine-learned potential, ±1.9 kJ/mol):

substituent: molecule, product, bond dissociation enthalpy (kJ/mol)
- dimethylamino: CN(C)c1cnc(F)cn1, CN(C)c1[c]nc(F)cn1 + [H], 442.8
- phenyl: Fc1cnc(-c2ccccc2)cn1, Fc1cnc(-c2ccccc2)[c]n1 + [H], 448.0
- amino: Nc1cnc(F)cn1, Nc1[c]nc(F)cn1 + [H], 449.7
- tert-butyl: CC(C)(C)c1cnc(F)cn1, CC(C)(C)c1[c]nc(F)cn1 + [H], 450.2
- benzyl: Fc1cnc(Cc2ccccc2)cn1, Fc1cnc(Cc2ccccc2)[c]n1 + [H], 453.9
- hydroxymethyl: OCc1cnc(F)cn1, OCc1[c]nc(F)cn1 + [H], 453.9
- cyclopropyl: Fc1cnc(C2CC2)cn1, Fc1cnc(C2CC2)[c]n1 + [H], 454.0
- H: Fc1cnccn1, Fc1cnc[c]n1 + [H], 455.8
- ethynyl: C#Cc1cnc(F)cn1, C#Cc1[c]nc(F)cn1 + [H], 458.6
- acetoxy: CC(=O)Oc1cnc(F)cn1, CC(=O)Oc1[c]nc(F)cn1 + [H], 458.7
- fluoro: Fc1cnc(F)cn1, Fc1[c]nc(F)cn1 + [H], 460.0
- chloro: Fc1cnc(Cl)cn1, Fc1cnc(Cl)[c]n1 + [H], 460.7
- bromo: Fc1cnc(Br)cn1, Fc1cnc(Br)[c]n1 + [H], 460.8
- acetamido: CC(=O)Nc1cnc(F)cn1, CC(=O)Nc1[c]nc(F)cn1 + [H], 461.8
- methoxycarbonyl: COC(=O)c1cnc(F)cn1, COC(=O)c1[c]nc(F)cn1 + [H], 462.5
- acetyl: CC(=O)c1cnc(F)cn1, CC(=O)c1[c]nc(F)cn1 + [H], 462.5
- formyl: O=Cc1cnc(F)cn1, O=Cc1[c]nc(F)cn1 + [H], 462.7
- nitro: O=[N+]([O-])c1cnc(F)cn1, O=[N+]([O-])c1[c]nc(F)cn1 + [H], 464.5
- carbamoyl: NC(=O)c1cnc(F)cn1, NC(=O)c1[c]nc(F)cn1 + [H], 465.6
- methylsulfonyl: CS(=O)(=O)c1cnc(F)cn1, CS(=O)(=O)c1[c]nc(F)cn1 + [H], 467.1

- acetamido: CC(=O)NC1CCN(C(C)C)C(=O)C1, CC(=O)NC1C[CH]N(C(C)C)C(=O)C1 + [H], 377.6
- aminomethyl: CC(C)N1CCC(CN)CC1=O, CC(C)N1[CH]CC(CN)CC1=O + [H], 378.2
- H: CC(C)N1CCCCC1=O, CC(C)N1[CH]CCCC1=O + [H], 378.3
- ethynyl: C#CC1CCN(C(C)C)C(=O)C1, C#CC1C[CH]N(C(C)C)C(=O)C1 + [H], 378.5
- acetyl: CC(=O)C1CCN(C(C)C)C(=O)C1, CC(=O)C1C[CH]N(C(C)C)C(=O)C1 + [H], 378.6
- methyl: CC1CCN(C(C)C)C(=O)C1, CC1C[CH]N(C(C)C)C(=O)C1 + [H], 378.6
- phenyl: CC(C)N1CCC(c2ccccc2)CC1=O, CC(C)N1[CH]CC(c2ccccc2)CC1=O + [H], 378.6
- methoxycarbonyl: COC(=O)C1CCN(C(C)C)C(=O)C1, COC(=O)C1C[CH]N(C(C)C)C(=O)C1 + [H], 378.7
- amino: CC(C)N1CCC(N)CC1=O, CC(C)N1[CH]CC(N)CC1=O + [H], 378.8
- vinyl: C=CC1CCN(C(C)C)C(=O)C1, C=CC1C[CH]N(C(C)C)C(=O)C1 + [H], 378.8
- cyano: CC(C)N1CCC(C#N)CC1=O, CC(C)N1[CH]CC(C#N)CC1=O + [H], 378.8
- formyl: CC(C)N1CCC(C=O)CC1=O, CC(C)N1[CH]CC(C=O)CC1=O + [H], 378.9
- ethyl: CCC1CCN(C(C)C)C(=O)C1, CCC1C[CH]N(C(C)C)C(=O)C1 + [H], 378.9
- hydroxy: CC(C)N1CCC(O)CC1=O, CC(C)N1[CH]CC(O)CC1=O + [H], 379.3
- methylthio: CSC1CCN(C(C)C)C(=O)C1, CSC1C[CH]N(C(C)C)C(=O)C1 + [H], 379.6
- methylsulfonyl: CC(C)N1CCC(S(C)(=O)=O)CC1=O, CC(C)N1[CH]CC(S(C)(=O)=O)CC1=O + [H], 379.6
- bromo: CC(C)N1CCC(Br)CC1=O, CC(C)N1[CH]CC(Br)CC1=O + [H], 379.6
- trifluoromethyl: CC(C)N1CCC(C(F)(F)F)CC1=O, CC(C)N1[CH]CC(C(F)(F)F)CC1=O + [H], 380.2
- acetoxy: CC(=O)OC1CCN(C(C)C)C(=O)C1, CC(=O)OC1C[CH]N(C(C)C)C(=O)C1 + [H], 380.5
- methoxy: COC1CCN(C(C)C)C(=O)C1, COC1C[CH]N(C(C)C)C(=O)C1 + [H], 380.5

- amino: COP(=O)(O)OCN, [CH2]OP(=O)(O)OCN + [H], 417.3
- cyclobutyl: COP(=O)(O)OCC1CCC1, [CH2]OP(=O)(O)OCC1CCC1 + [H], 417.3
- acetyl: COP(=O)(O)OCC(C)=O, [CH2]OP(=O)(O)OCC(C)=O + [H], 417.5
- benzyl: COP(=O)(O)OCCc1ccccc1, [CH2]OP(=O)(O)OCCc1ccccc1 + [H], 418.2
- 2-oxopropyl: COP(=O)(O)OCCC(C)=O, [CH2]OP(=O)(O)OCCC(C)=O + [H], 418.3
- aminomethyl: COP(=O)(O)OCCN, [CH2]OP(=O)(O)OCCN + [H], 418.5
- H: COP(=O)(O)OC, [CH2]OP(=O)(O)OC + [H], 418.6
- 4-methylphenyl: COP(=O)(O)OCc1ccc(C)cc1, [CH2]OP(=O)(O)OCc1ccc(C)cc1 + [H], 418.8
- dihydroxyboryl: COP(=O)(O)OCB(O)O, [CH2]OP(=O)(O)OCB(O)O + [H], 419.1
- 4-pyridyl: COP(=O)(O)OCc1ccncc1, [CH2]OP(=O)(O)OCc1ccncc1 + [H], 419.4
- fluoromethyl: COP(=O)(O)OCCF, [CH2]OP(=O)(O)OCCF + [H], 419.4
- 4-aminophenyl: COP(=O)(O)OCc1ccc(N)cc1, [CH2]OP(=O)(O)OCc1ccc(N)cc1 + [H], 419.6
- chloro: COP(=O)(O)OCCl, [CH2]OP(=O)(O)OCCl + [H], 420.0
- methoxy: COCOP(=O)(O)OC, [CH2]OP(=O)(O)OCOC + [H], 420.1
- hydroxymethyl: COP(=O)(O)OCCO, [CH2]OP(=O)(O)OCCO + [H], 421.0
- trifluoromethoxy: COP(=O)(O)OCOC(F)(F)F, [CH2]OP(=O)(O)OCOC(F)(F)F + [H], 421.2
- carboxy: COP(=O)(O)OCC(=O)O, [CH2]OP(=O)(O)OCC(=O)O + [H], 421.9
- phenoxy: COP(=O)(O)OCOc1ccccc1, [CH2]OP(=O)(O)OCOc1ccccc1 + [H], 421.9
- cyano: COP(=O)(O)OCC#N, [CH2]OP(=O)(O)OCC#N + [H], 421.9
- 2-hydroxyethyl: COP(=O)(O)OCCCO, [CH2]OP(=O)(O)OCCCO + [H], 425.4